## Enthalpies of isomers (calculated, gas phase, 298.15 K)

### C12H19N5O4 (±0.013 eV)

isomer: relative enthalpy (eV)
C[C@@H](c1[nH]ncc1OCCO)[C@@H](C#N)NC(=O)NCCO: 0.000
C[C@@H](c1[nH]ncc1OCCO)[C@H](C#N)NC(=O)NCCO: 0.178

### CH6BN (±0.007 eV)

BCN: 2.355
CBN: 0.000

### C5H9BO4 (±0.009 eV)

C=CO[C@@H](O)/C=C\B(O)O: 0.000
C=CO[C@@H](O)/C=C/B(O)O: 0.049

### C10H11NO3 (±0.03 eV)

CC(=O)N[C@@H](C(=O)O)c1ccccc1: 0.000
CC(=O)C[C@@H](c1ccccc1)[N+](=O)[O-]: 3.568

### C7H8N2O3 (±0.01 eV)

CC(=O)N[C@@H]1C[C@@H](C#N)C(=O)O1: 0.000
CC(=O)N[C@@H]1C[C@H](C#N)C(=O)O1: 0.055

### C8H9F3 (±0.02 eV)

FC(F)(F)/C=C/C=C/C1CC1: 0.580
FC(F)(F)CC#CCC1CC1: 1.175
C=C(C)/C=C/C=C/C(F)(F)F: 0.000
FC/C=C/C=C/C=C/C(F)F: 0.706